Conformers, calculated (isolated molecules, atoms numbered as in the SMILES, hydrogens last, ±0.1 kcal/mol)

**CC(C)COCC=O**

conformer: shape, energy above the lowest (kcal/mol)
- 1: C1-C2-C4-O5 -62°; C2-C4-O5-C6 179°; C4-O5-C6-C7 178°; O5-C6-C7-O8 178°, 0.00
- 2: C1-C2-C4-O5 -62°; C2-C4-O5-C6 176°; C4-O5-C6-C7 -75°; O5-C6-C7-O8 161°, 0.36
- 3: C1-C2-C4-O5 175°; C2-C4-O5-C6 179°; C4-O5-C6-C7 -75°; O5-C6-C7-O8 2°, 0.51
- 4: C1-C2-C4-O5 -61°; C2-C4-O5-C6 177°; C4-O5-C6-C7 74°; O5-C6-C7-O8 -2°, 0.57
- 5: C1-C2-C4-O5 -62°; C2-C4-O5-C6 180°; C4-O5-C6-C7 75°; O5-C6-C7-O8 -2°, 0.84

**O=C(S)Cc1ccccc1**

- 1: O1-C2-S3-H11 2°; O1-C2-C4-C5 -89°; C2-C4-C5-C6 70°, 0.00
- 2: O1-C2-S3-H11 -174°; O1-C2-C4-C5 130°; C2-C4-C5-C6 115°, 0.44
- 3: O1-C2-S3-H11 0°; O1-C2-C4-C5 1°; C2-C4-C5-C6 89°, 0.85
- 4: O1-C2-S3-H11 -180°; O1-C2-C4-C5 0°; C2-C4-C5-C6 89°, 1.69

**Cc1ccc([C@@H]2C=CCC[C@@H]2C(C)(C)C)cc1**

- 1: C4-C5-C6-C7 51°; C10-C11-C12-C13 -177°, 0.00
- 2: C4-C5-C6-C7 -126°; C10-C11-C12-C13 67°, 0.01
- 3: C4-C5-C6-C7 -156°; C10-C11-C12-C13 156°, 3.90

**CN(C)c1cc(CCCc2ncn[nH]2)nc(NCCN)n1**

- 1: C1-N2-C4-C5 170°; C5-C6-C7-C8 82°; C6-C7-C8-C9 56°; C7-C8-C9-C10 60°; C8-C9-C10-N11 104°; hydrogen bond N14-H···N15 1.91 Å, 0.00
- 2: C1-N2-C4-C5 -170°; C5-C6-C7-C8 84°; C6-C7-C8-C9 57°; C7-C8-C9-C10 62°; C8-C9-C10-N11 99°; hydrogen bond N14-H···N15 1.99 Å, 1.75
- 3: C1-N2-C4-C5 -11°; C5-C6-C7-C8 73°; C6-C7-C8-C9 47°; C7-C8-C9-C10 -87°; C8-C9-C10-N11 -60°, 4.97
- 4: C1-N2-C4-C5 164°; C5-C6-C7-C8 -70°; C6-C7-C8-C9 -51°; C7-C8-C9-C10 85°; C8-C9-C10-N11 63°, 6.57
- 5: C1-N2-C4-C5 11°; C5-C6-C7-C8 124°; C6-C7-C8-C9 -61°; C7-C8-C9-C10 175°; C8-C9-C10-N11 72°, 7.80

**C=CC(C=C)OC(=O)COC(C)=O**

- 1: C1-C2-C3-C4 -123°; C2-C3-C4-C5 -120°; C2-C3-O6-C7 -86°; C3-O6-C7-O8 -4°; O6-C7-C9-O10 180°, 0.00
- 2: C1-C2-C3-C4 -129°; C2-C3-C4-C5 126°; C2-C3-O6-C7 89°; C3-O6-C7-O8 2°; O6-C7-C9-O10 164°, 0.16
- 3: C1-C2-C3-C4 117°; C2-C3-C4-C5 -13°; C2-C3-O6-C7 155°; C3-O6-C7-O8 2°; O6-C7-C9-O10 176°, 0.25
- 4: C1-C2-C3-C4 -7°; C2-C3-C4-C5 113°; C2-C3-O6-C7 147°; C3-O6-C7-O8 -2°; O6-C7-C9-O10 3°, 0.26
- 5: C1-C2-C3-C4 119°; C2-C3-C4-C5 122°; C2-C3-O6-C7 -154°; C3-O6-C7-O8 7°; O6-C7-C9-O10 12°, 0.29

**O=C(O)C[C@@H]1O[C@@H]1CF**

- 1: O1-C2-O3-H10 -1°; O1-C2-C4-C5 -19°; C2-C4-C5-O6 145°; O6-C7-C8-F9 83°, 0.00
- 2: O1-C2-O3-H10 -1°; O1-C2-C4-C5 -6°; C2-C4-C5-O6 139°; O6-C7-C8-F9 -48°, 0.04
- 3: O1-C2-O3-H10 -1°; O1-C2-C4-C5 -17°; C2-C4-C5-O6 -89°; O6-C7-C8-F9 -158°, 0.44
- 4: O1-C2-O3-H10 0°; O1-C2-C4-C5 102°; C2-C4-C5-O6 159°; O6-C7-C8-F9 84°, 0.82
- 5: O1-C2-O3-H10 -1°; O1-C2-C4-C5 133°; C2-C4-C5-O6 -71°; O6-C7-C8-F9 -155°, 1.04